Electron affinities of radicals (computed, isolated molecules, 298.15 K, ±1.8 kJ/mol):

radical	anion	electron affinity (kJ/mol)
COC1[N]C1CF	COC1[N-]C1CF	166